**Computed geometry and vibrations (gas phase, Å, at the energy minimum)**

CCC/C=C\C(=O)COC, C8H14O2:

Frequencies (harmonic, cm-1): 23, 40, 51, 95, 103, 132, 195, 232, 233, 268, 300, 359, 404, 464, 484, 622, 689, 752, 765, 851, 893, 918, 1005, 1017, 1024, 1027, 1066, 1120, 1142, 1156, 1189, 1218, 1241, 1252, 1263, 1288, 1308, 1335, 1382, 1395, 1415, 1452, 1475, 1488, 1495, 1499, 1501, 1507, 1513, 1518, 1663, 1736, 2992, 3001, 3031, 3034, 3035, 3040, 3059, 3084, 3107, 3115, 3118, 3144, 3146, 3214
Zero-point energy: 131.1 kcal/mol
Entropy at 298.15 K (vibrations below 60 cm^-1 counted as 60): 457.6 J/(mol K)
Rotational constants (GHz): 3.960, 0.505, 0.463

24
CCC/C=C\C(=O)COC C8H14O2
C 0.969 0.806 -0.960
H -0.239 2.335 0.952
H 1.779 -4.859 0.263
H 1.839 -0.984 -0.294
H -0.328 -2.437 1.874
C -0.232 -2.367 0.784
H -1.139 -2.801 0.347
C -0.147 2.839 -0.010
H 0.814 3.358 -0.011
H -1.113 1.257 -1.080
C -1.280 3.837 -0.187
H 0.006 -4.882 0.134
H -2.244 3.330 -0.145
H -1.210 4.342 -1.151
C 0.958 -0.361 -0.295
C -0.158 1.777 -1.112
O -1.186 -0.225 0.731
C -0.219 -0.894 0.415
H -1.266 4.597 0.592
C 0.860 -4.411 0.628
H 1.905 1.084 -1.433
H 0.779 -4.579 1.706
O 0.918 -3.034 0.332
H -0.067 2.272 -2.081

CC/N=C/C[N+](=O)[O-], C4H8N2O2:

Frequencies (harmonic, cm-1): 24, 38, 118, 129, 207, 251, 346, 418, 474, 520, 654, 738, 819, 877, 910, 957, 1019, 1079, 1119, 1136, 1187, 1227, 1297, 1321, 1367, 1394, 1412, 1417, 1471, 1498, 1500, 1518, 1616, 1724, 2996, 3049, 3058, 3080, 3091, 3129, 3138, 3195
Zero-point energy: 80.8 kcal/mol
Entropy at 298.15 K (vibrations below 60 cm^-1 counted as 60): 389.3 J/(mol K)
Rotational constants (GHz): 4.880, 0.861, 0.846

16
CC/N=C/C[N+](=O)[O-] C4H8N2O2
H 2.305 0.205 -1.734
C -1.299 -1.228 0.190
H 0.966 1.401 -1.732
C 0.722 -0.218 -0.348
H -1.765 -1.914 -0.518
H 1.228 -0.835 0.398
O 2.272 2.792 -0.283
N -0.519 -0.276 -0.586
C -2.373 -0.493 0.972
H -1.923 0.182 1.698
C 1.573 0.738 -1.129
N 2.381 1.582 -0.194
H -0.664 -1.816 0.863
O 3.096 0.987 0.598
H -2.995 0.095 0.300
H -3.005 -1.201 1.505